Geometry, computed (isolated molecules, Å, at the energy minimum)

18
C9H7NO
C -1.070 -1.737 2.073
N 2.753 0.572 0.135
H -1.978 -2.990 3.513
C -0.717 0.111 -0.400
C 0.351 -0.312 0.558
H -0.165 -2.699 3.727
C 0.654 2.574 -3.386
H 1.720 2.739 -3.253
C 0.142 1.701 -2.341
H 0.143 3.534 -3.358
C -0.279 0.977 -1.470
H 0.487 2.127 -4.365
H -1.970 -1.555 1.510
C 1.678 0.180 0.319
O -1.873 -0.246 -0.290
C -1.072 -2.518 3.164
H 1.037 -1.337 2.232
C 0.161 -1.121 1.630
SMILES: C=C/C=C(/C#N)C(=O)C#CC

29
C11H11F3O3S
C -0.388 -1.864 2.028
C 2.005 -0.467 -3.002
H 2.155 -1.781 -4.757
O -1.174 1.896 1.745
O 0.121 -1.235 0.967
C -0.822 -0.462 0.182
C -0.144 0.875 -0.108
H 1.557 1.645 -1.171
H 2.912 0.111 -3.101
H -1.412 -2.240 -0.851
F -0.870 -1.015 2.948
C 1.063 -0.292 -1.944
C -1.152 -1.211 -1.100
C 0.003 -1.149 -2.049
H -0.830 1.429 -0.755
H 1.928 0.326 -0.087
C 1.635 -1.444 -3.877
H -0.643 3.575 2.848
F 0.566 -2.581 2.590
F -1.401 -2.683 1.710
H -1.722 -0.300 0.771
C -1.105 2.602 2.991
C 1.195 0.682 -0.812
C 0.016 1.680 1.163
H -2.132 2.707 3.323
O 1.059 2.083 1.605
H -0.525 2.030 3.710
S 0.147 -2.167 -3.426
H -2.040 -0.752 -1.541
SMILES: COC(=O)[C@H]1Cc2ccsc2C[C@H]1OC(F)(F)F